# Computed bond dissociation enthalpy by substituent (gas phase, 298.15 K, ±1.9 kJ/mol)

| substituent | molecule | product | bond dissociation enthalpy (kJ/mol) |
| --- | --- | --- | --- |
| ethynyl | C#CCNS(=O)(=O)CNC(C)=O | C#C[CH2] + CC(=O)NCS([NH])(=O)=O | 320 |
| cyano | CC(=O)NCS(=O)(=O)NCC#N | CC(=O)NCS([NH])(=O)=O + [CH2]C#N | 334 |
| acetyl | CC(=O)CNS(=O)(=O)CNC(C)=O | [CH2]C(C)=O + CC(=O)NCS([NH])(=O)=O | 371 |
| cyclopropyl | CC(=O)NCS(=O)(=O)NCC1CC1 | CC(=O)NCS([NH])(=O)=O + [CH2]C1CC1 | 376 |
| carbamoyl | CC(=O)NCS(=O)(=O)NCC(N)=O | CC(=O)NCS([NH])(=O)=O + [CH2]C(N)=O | 376 |
| trifluoromethyl | CC(=O)NCS(=O)(=O)NCC(F)(F)F | CC(=O)NCS([NH])(=O)=O + [CH2]C(F)(F)F | 379 |
| methyl | CCNS(=O)(=O)CNC(C)=O | [CH2]C + CC(=O)NCS([NH])(=O)=O | 380 |
| methoxy | COCNS(=O)(=O)CNC(C)=O | [CH2]OC + CC(=O)NCS([NH])(=O)=O | 380 |
| ethyl | CCCNS(=O)(=O)CNC(C)=O | [CH2]CC + CC(=O)NCS([NH])(=O)=O | 382 |
| hydroxymethyl | CC(=O)NCS(=O)(=O)NCCO | CC(=O)NCS([NH])(=O)=O + [CH2]CO | 383 |
| isopropyl | CC(=O)NCS(=O)(=O)NCC(C)C | CC(=O)NCS([NH])(=O)=O + [CH2]C(C)C | 384 |
| methylsulfonyl | CC(=O)NCS(=O)(=O)NCS(C)(=O)=O | CC(=O)NCS([NH])(=O)=O + [CH2]S(C)(=O)=O | 389 |

| substituent | molecule | product | bond dissociation enthalpy (kJ/mol) |
| --- | --- | --- | --- |
| dimethylphosphino | C=C(C)COCP(C)C | C=C(C)C[O] + [CH2]P(C)C | 333 |
| dihydroxyboryl | C=C(C)COCB(O)O | C=C(C)C[O] + [CH2]B(O)O | 342 |
| acetamido | C=C(C)COCNC(C)=O | C=C(C)C[O] + [CH2]NC(C)=O | 347 |
| H | C=C(C)COC | C=C(C)C[O] + [CH3] | 351 |
| tert-butyl | C=C(C)COCC(C)(C)C | C=C(C)C[O] + [CH2]C(C)(C)C | 366 |
| methoxy | C=C(C)COCOC | C=C(C)C[O] + [CH2]OC | 372 |

| substituent | molecule | product | bond dissociation enthalpy (kJ/mol) |
| --- | --- | --- | --- |
| methyl | CC(Cl)CCN | C[CH]Cl + [CH2]CN | 372 |
| chloro | NCCC(Cl)Cl | [CH2]CN + Cl[CH]Cl | 373 |
| 2-oxopropyl | CC(=O)CC(Cl)CCN | CC(=O)C[CH]Cl + [CH2]CN | 374 |
| H | NCCCCl | [CH2]CN + [CH2]Cl | 374 |
| benzyl | NCCC(Cl)Cc1ccccc1 | [CH2]CN + Cl[CH]Cc1ccccc1 | 376 |
| aminomethyl | NCCC(Cl)CN | [CH2]CN + NC[CH]Cl | 376 |